Interaction energies, computed (isolated molecules, molecules kept rigid in the shapes that they have in contact, zero with the same shapes far apart, from a machine-learned potential, ±0.4 kJ/mol)

**fluoroform, FC(F)F and neopentane, CC(C)(C)C, C···C**

| distance (Å) | interaction energy (kJ/mol) |
| --- | --- |
| 3.30 | -3 |
| 3.50 | -6 |
| 3.70 | -6 |
| 3.90 | -6 |
| 4.10 | -5 |
| 4.40 | -4 |
| 4.70 | -3 |
| 5.20 | -2 |
| 5.70 | -1 |
| 6.70 | 0 |
| 7.70 | 0 |
| 9.70 | 0 |

**[C-]#[N+]CC#N and ethanol, CCO, H···O**

| distance (Å) | interaction energy (kJ/mol) |
| --- | --- |
| 1.70 | -10 |
| 1.90 | -20 |
| 2.10 | -23 |
| 2.30 | -21 |
| 2.50 | -19 |
| 2.80 | -15 |
| 3.10 | -12 |
| 3.60 | -8 |
| 4.10 | -6 |
| 5.10 | -3 |
| 6.10 | -2 |
| 8.10 | -1 |

**CO[C@@H](O)C[SiH3] and ethane, CC, H···C**

| distance (Å) | interaction energy (kJ/mol) |
| --- | --- |
| 2.22 | -5 |
| 2.42 | -9 |
| 2.62 | -10 |
| 2.82 | -10 |
| 3.02 | -9 |
| 3.32 | -7 |
| 3.62 | -5 |
| 4.12 | -3 |
| 4.62 | -2 |
| 5.62 | -1 |
| 6.62 | 0 |
| 8.62 | 0 |

**CS/C=C/CO and hydrogen sulfide, S, H···S**

| distance (Å) | interaction energy (kJ/mol) |
| --- | --- |
| 2.16 | -11 |
| 2.36 | -18 |
| 2.56 | -20 |
| 2.76 | -19 |
| 2.96 | -17 |
| 3.26 | -13 |
| 3.56 | -10 |
| 4.06 | -7 |
| 4.56 | -4 |
| 5.56 | -2 |
| 6.56 | -1 |
| 8.56 | 0 |

**O=C(O)N1CC1 and hydrogen cyanide, C#N, H···N**

| distance (Å) | interaction energy (kJ/mol) |
| --- | --- |
| 1.54 | -7 |
| 1.74 | -22 |
| 1.94 | -25 |
| 2.14 | -24 |
| 2.34 | -20 |
| 2.64 | -15 |
| 2.94 | -11 |
| 3.44 | -7 |
| 3.94 | -4 |
| 4.94 | -2 |
| 5.94 | -1 |
| 7.94 | 0 |

**N=C(N)CCF and uracil, O=c1cc[nH]c(=O)[nH]1, N···H**

| distance (Å) | interaction energy (kJ/mol) |
| --- | --- |
| 1.42 | -21 |
| 1.62 | -51 |
| 1.82 | -57 |
| 2.02 | -54 |
| 2.22 | -46 |
| 2.52 | -35 |
| 2.82 | -25 |
| 3.32 | -14 |
| 3.82 | -8 |
| 4.82 | -3 |
| 5.82 | -1 |
| 7.82 | 0 |